Tautomers, computed (isolated molecules, 298.15 K, ±0.5 kcal/mol)

| tautomer A | tautomer B | ΔH (A to B) (kcal/mol) | ΔG (A to B) (kcal/mol) |
| --- | --- | --- | --- |
| N=C(O)c1ccc(CN)o1 | NCc1ccc(C(N)=O)o1 | -12.7 | -13.3 |